**Calculated conformers (isolated molecules, atoms numbered as in the SMILES, hydrogens last, ±0.1 kcal/mol)**

**C[S@](=O)C1=CC1**

conformer: shape; energy above the lowest (kcal/mol)
1: C1-S2-C4-C5 129°; 0.00
2: C1-S2-C4-C5 -128°; 0.89

12
C[S@](=O)C1=CC1 conformer 1, 0.00 kcal/mol
C -0.361 1.816 0.451
S -0.394 0.299 1.420
O 0.715 0.369 2.388
C 0.081 -0.734 0.094
C 0.876 -1.657 -0.346
C -0.302 -1.339 -1.233
H 0.655 1.979 0.100
H -1.059 1.724 -0.379
H -0.668 2.616 1.119
H 1.737 -2.279 -0.201
H -1.132 -2.037 -1.278
H -0.149 -0.756 -2.135

12
C[S@](=O)C1=CC1 conformer 2, 0.89 kcal/mol
C -0.333 1.799 0.552
S 0.917 0.615 1.070
O 2.156 0.970 0.349
C 0.191 -0.738 0.216
C -0.252 -1.956 0.231
C -0.132 -1.322 -1.136
H -0.357 1.820 -0.535
H -1.297 1.510 0.967
H -0.023 2.764 0.944
H -0.525 -2.839 0.774
H 0.688 -1.620 -1.779
H -1.030 -1.002 -1.653

**C[S@](=O)C1=C[C@H]1C(F)F**

conformer: shape | energy above the lowest (kcal/mol)
1: C1-S2-C4-C5 135°; C5-C6-C7-F8 31° | 0.00
2: C1-S2-C4-C5 -116°; C5-C6-C7-F8 -83° | 0.04
3: C1-S2-C4-C5 -141°; C5-C6-C7-F8 148° | 0.30
4: C1-S2-C4-C5 126°; C5-C6-C7-F8 -89° | 0.60

15
C[S@](=O)C1=C[C@H]1C(F)F conformer 1, 0.00 kcal/mol
C 1.731 -0.480 -1.569
S 0.897 -1.612 -0.445
O 0.398 -2.747 -1.241
C -0.443 -0.530 -0.123
C -1.721 -0.364 0.003
C -0.873 0.812 0.393
C -0.657 1.164 1.837
F -0.687 0.054 2.612
F 0.579 1.725 1.980
H 1.977 0.434 -1.031
H 2.636 -0.986 -1.894
H 1.078 -0.283 -2.416
H -2.720 -0.744 -0.080
H -0.811 1.682 -0.257
H -1.384 1.873 2.232

15
C[S@](=O)C1=C[C@H]1C(F)F conformer 2, 0.04 kcal/mol
C 1.052 -1.905 -0.460
S 1.633 -0.414 -1.278
O 2.767 0.099 -0.487
C 0.227 0.551 -0.837
C -0.826 1.231 -1.168
C -0.415 1.330 0.274
C -1.209 0.629 1.339
F -2.280 1.391 1.693
F -1.697 -0.551 0.873
H 1.828 -2.653 -0.605
H 0.117 -2.224 -0.916
H 0.919 -1.694 0.598
H -1.541 1.550 -1.901
H 0.064 2.236 0.632
H -0.639 0.424 2.244

15
C[S@](=O)C1=C[C@H]1C(F)F conformer 3, 0.30 kcal/mol
C 0.061 0.309 2.172
S -1.225 1.185 1.275
O -2.463 0.397 1.423
C -0.574 0.800 -0.320
C -0.324 1.166 -1.537
C -0.278 -0.319 -1.283
C 1.043 -1.012 -1.210
F 0.983 -2.059 -0.340
F 1.374 -1.534 -2.421
H 1.021 0.787 1.980
H -0.194 0.384 3.226
H 0.063 -0.731 1.850
H -0.252 1.930 -2.288
H -1.086 -0.951 -1.637
H 1.850 -0.352 -0.890

15
C[S@](=O)C1=C[C@H]1C(F)F conformer 4, 0.60 kcal/mol
C -0.333 0.995 2.244
S 0.179 1.776 0.703
O -0.744 2.894 0.449
C -0.307 0.425 -0.304
C -0.991 0.005 -1.320
C -0.077 -1.007 -0.692
C 1.183 -1.425 -1.397
F 0.911 -2.477 -2.219
F 1.655 -0.420 -2.171
H 0.224 0.070 2.380
H -0.097 1.700 3.037
H -1.404 0.813 2.198
H -1.693 0.190 -2.109
H -0.488 -1.803 -0.075
H 1.982 -1.737 -0.724